**Enthalpies of isomers (computed, gas phase, 298.15 K)**

C12H18N2O2S (±0.3 kcal/mol):

isomer	ΔH relative to the lowest isomer listed (kcal/mol)
c1nc(OC[C@H]2CCN[C@H]3OCC[C@H]3C2)cs1	0.0
c1nc(OC[C@H]2CCN[C@@H]3OCC[C@@H]3C2)cs1	0.4
c1nc(OC[C@H]2CCN[C@H]3OCC[C@@H]3C2)cs1	1.3
c1nc(OC[C@H]2CCN[C@@H]3OCC[C@H]3C2)cs1	2.9

C6H12FN (±0.18 kcal/mol):

isomer	ΔH relative to the lowest isomer listed (kcal/mol)
N[C@H]1CCC[C@H](F)C1	0.0
N[C@H]1CCC[C@@H](F)C1	0.2

C8H11FO2S (±0.5 kcal/mol):

isomer	ΔH relative to the lowest isomer listed (kcal/mol)
C=C[C@H](CC(=O)O)S/C=C\CF	0.0
CS(=O)(=O)[C@@H]1C=C[C@H](CF)C=C1	7.0
FCCOCOCc1cccs1	8.5